## Heats of reaction (calculated, isolated molecules, 298.15 K, machine-learned potential, ±0.6 kcal/mol)

| reaction | type | heat of reaction (kcal/mol) |
| --- | --- | --- |
| ONCc1nnon1 + C (methane) ⇌ CNO + Cc1nnon1 | exchange of groups with methane | 1.7 |
| ONCc1nnon1 + ClCl (chlorine) ⇌ ONC(Cl)c1nnon1 + Cl (hydrogen chloride) | chlorination of a saturated carbon | -27.4 |
| CC(=O)OCCC(C)C + O (water) ⇌ CC(=O)O (acetic acid) + CC(C)CCO | hydrolysis of the C(=O)-O bond | 4.8 |
| CC(=O)OCCC(C)C + C (methane) ⇌ CCC(C)C + COC(C)=O (methyl acetate) | exchange of groups with methane | 5.5 |
| CC(=O)OCCC(C)C + C (methane) ⇌ CC(C)C (isobutane) + CCOC(C)=O (ethyl acetate) | exchange of groups with methane | 2.1 |
| CC(=O)OCCC(C)C + ClCl (chlorine) ⇌ CC(=O)OCCC(C)(C)Cl + Cl (hydrogen chloride) | chlorination of a saturated carbon | -33.1 |
| CC(CBr)[N+](=O)[O-] + ClCl (chlorine) ⇌ O=[N+]([O-])C(CCl)CBr + Cl (hydrogen chloride) | chlorination of a saturated carbon | -25.9 |
| CC(CBr)[N+](=O)[O-] + C (methane) ⇌ CBr (bromomethane) + CC(C)[N+](=O)[O-] | exchange of groups with methane | 1.4 |
| CC(CBr)[N+](=O)[O-] + 3 [H][H] (hydrogen) ⇌ CC(N)CBr + 2 O (water) | reduction of the nitro group with hydrogen | -105.9 |
| CC(CBr)[N+](=O)[O-] + N (ammonia) ⇌ CC(CN)[N+](=O)[O-] + Br (hydrogen bromide) | exchange of bromine for amino | 2.2 |
| COCC1CCN1 + ClCl (chlorine) ⇌ COC(Cl)C1CCN1 + Cl (hydrogen chloride) | chlorination of a saturated carbon | -35.9 |
| COCC1CCN1 + ClCl (chlorine) ⇌ COCC1NCC1Cl + Cl (hydrogen chloride) | chlorination of a saturated carbon | -31.2 |
| COCC1CCN1 + C (methane) ⇌ CC1CCN1 + COC (dimethyl ether) | exchange of groups with methane | 5.2 |
| C#Cc1cnccc1N + [H][H] (hydrogen) ⇌ C=Cc1cnccc1N | hydrogenation of the C#C bond to C=C | -38.3 |
| C#Cc1cnccc1N + ClCl (chlorine) ⇌ C#Cc1c(N)ccnc1Cl + Cl (hydrogen chloride) | chlorination of the aromatic ring | -30.2 |
| C#Cc1cnccc1N + O[N+](=O)[O-] (nitric acid) ⇌ C#Cc1cncc([N+](=O)[O-])c1N + O (water) | nitration of the aromatic ring with nitric acid | -30.5 |
| C#Cc1cnccc1N + O[N+](=O)[O-] (nitric acid) ⇌ C#Cc1c(N)ccnc1[N+](=O)[O-] + O (water) | nitration of the aromatic ring with nitric acid | -25.7 |
| CC(C)C1NC1S(C)=O + ClCl (chlorine) ⇌ CS(=O)C1NC1C(C)(C)Cl + Cl (hydrogen chloride) | chlorination of a saturated carbon | -32.3 |
| CC(C)C1NC1S(C)=O + C (methane) ⇌ CC1NC1S(C)=O + CCC (propane) | exchange of groups with methane | 5.0 |
| CC(C)C1NC1S(C)=O + ClCl (chlorine) ⇌ CC(C)C1(Cl)NC1S(C)=O + Cl (hydrogen chloride) | chlorination of a saturated carbon | -27.5 |
| CC(C)C1NC1S(C)=O + C (methane) ⇌ CC (ethane) + CCC1NC1S(C)=O | exchange of groups with methane | 4.7 |
| C=CS(=O)(=O)CCCO + Br (hydrogen bromide) ⇌ CC(Br)S(=O)(=O)CCCO | addition of hydrogen bromide to the C=C bond | -18.1 |
| C=CS(=O)(=O)CCCO + C (methane) ⇌ C=CS(=O)(=O)CCC + CO (methanol) | exchange of groups with methane | 7.3 |
| C=CS(=O)(=O)CCCO ⇌ C=CCS(=O)(=O)C=C + O (water) | loss of water | 10.3 |
| C=CS(=O)(=O)CCCO + O (water) ⇌ O=S(=O)(CCO)CCCO | addition of water to the C=C bond | -12.9 |
| NC(=O)c1ccncc1 + O (water) ⇌ N (ammonia) + O=C(O)c1ccncc1 | hydrolysis of the C(=O)-N bond | 0.4 |
| NC(=O)c1ccncc1 + ClCl (chlorine) ⇌ NC(=O)c1ccncc1Cl + Cl (hydrogen chloride) | chlorination of the aromatic ring | -26.6 |
| NC(=O)c1ccncc1 + ClCl (chlorine) ⇌ NC(=O)c1ccnc(Cl)c1 + Cl (hydrogen chloride) | chlorination of the aromatic ring | -30.4 |
| NC(=O)c1ccncc1 + O[N+](=O)[O-] (nitric acid) ⇌ NC(=O)c1ccnc([N+](=O)[O-])c1 + O (water) | nitration of the aromatic ring with nitric acid | -28.2 |